Computed bond dissociation enthalpies (isolated molecules, 298.15 K, ±0.5 kcal/mol):

C#CN1CC([N+](=O)[O-])CC1=O

bond: radicals formed | bond dissociation enthalpy (kcal/mol)
C-N: [C]#C + O=C1CC([N+](=O)[O-])C[N]1 | 122.5
C-H: [C]#CN1CC([N+](=O)[O-])CC1=O + hydrogen atom, [H] | 124.7
C-H: C#CN1[CH]C([N+](=O)[O-])CC1=O + hydrogen atom, [H] | 92.6
C-H: C#CN1C[C]([N+](=O)[O-])CC1=O + hydrogen atom, [H] | 93.9
C-H: C#CN1CC([N+](=O)[O-])[CH]C1=O + hydrogen atom, [H] | 96.2
C-N: C#CN1C[CH]CC1=O + O=[N+][O-] | 57.0

FC(F)(F)O[SiH2]Cc1ccc(C(F)(F)F)cc1

C-F: fluorine atom, [F] + F[C](F)O[SiH2]Cc1ccc(C(F)(F)F)cc1 | 127.9
C-O: F[C](F)F + [O][SiH2]Cc1ccc(C(F)(F)F)cc1 | 116.5
O-Si: [O]C(F)(F)F + FC(F)(F)c1ccc(C[SiH2])cc1 | 129.1
C-Si: FC(F)(F)O[SiH2] + [CH2]c1ccc(C(F)(F)F)cc1 | 80.3
C-C: [CH2][SiH2]OC(F)(F)F + FC(F)(F)c1cc[c]cc1 | 102.2
C-C: FC(F)(F)O[SiH2]Cc1cc[c]cc1 + F[C](F)F | 110.8
C-F: F[C](F)c1ccc(C[SiH2]OC(F)(F)F)cc1 + fluorine atom, [F] | 119.3
Si-H: FC(F)(F)O[SiH]Cc1ccc(C(F)(F)F)cc1 + hydrogen atom, [H] | 94.3
C-H: FC(F)(F)O[SiH2][CH]c1ccc(C(F)(F)F)cc1 + hydrogen atom, [H] | 89.3
C-H: FC(F)(F)O[SiH2]Cc1[c]cc(C(F)(F)F)cc1 + hydrogen atom, [H] | 113.2
C-H: FC(F)(F)O[SiH2]Cc1c[c]c(C(F)(F)F)cc1 + hydrogen atom, [H] | 114.1

C#CC(C)(C)CC(N)=O

C-C: [C]#C + C[C](C)CC(N)=O | 122.4
C-C: C#C[C](C)CC(N)=O + methyl radical, [CH3] | 76.8
C-C: C#C[C](C)C + [CH2]C(N)=O | 73.5
C-C: C#CC([CH2])(C)C + N[C]=O | 89.0
C-N: C#CC(C)(C)C[C]=O + amino radical, [NH2] | 99.6
C-H: [C]#CC(C)(C)CC(N)=O + hydrogen atom, [H] | 133.1
C-H: C#CC([CH2])(C)CC(N)=O + hydrogen atom, [H] | 103.4
C-H: C#CC(C)(C)[CH]C(N)=O + hydrogen atom, [H] | 97.0
N-H: C#CC(C)(C)CC([NH])=O + hydrogen atom, [H] | 113.1